Computed conformers (gas phase, atoms numbered as in the SMILES, hydrogens last, from a machine-learned potential, ±0.1 kcal/mol)

CS[C@]1(C(C)(C)C)C(C)(C)CC[C@@H](CO)[C@]1(C)C(=O)c1ncsn1:

conformer: shape, ΔE (kcal/mol)
- 1: C1-S2-C3-C4 40°; S2-C3-C4-C5 41°; C12-C13-C14-O15 173°; C13-C14-O15-H50 62°; C13-C16-C18-O19 135°; S2 on C3 axial; C4 on C3 equatorial; C9 on C8 equatorial; C10 on C8 axial; C14 on C13 equatorial; C17 on C16 axial; C18 on C16 equatorial; hydrogen bond O15-H···N21 1.98 Å, 0.00
- 2: C1-S2-C3-C4 161°; S2-C3-C4-C5 163°; C12-C13-C14-O15 -70°; C13-C14-O15-H50 176°; C13-C16-C18-O19 126°; S2 on C3 axial; C4 on C3 equatorial; C9 on C8 equatorial; C10 on C8 axial; C14 on C13 equatorial; C17 on C16 axial; C18 on C16 equatorial, 1.79
- 3: C1-S2-C3-C4 164°; S2-C3-C4-C5 -72°; C12-C13-C14-O15 36°; C13-C14-O15-H50 -179°; C13-C16-C18-O19 123°; S2 on C3 axial; C4 on C3 equatorial; C9 on C8 equatorial; C10 on C8 axial; C14 on C13 equatorial; C17 on C16 axial; C18 on C16 equatorial, 1.97
- 4: C1-S2-C3-C4 42°; S2-C3-C4-C5 -80°; C12-C13-C14-O15 -68°; C13-C14-O15-H50 179°; C13-C16-C18-O19 127°; S2 on C3 axial; C4 on C3 equatorial; C9 on C8 equatorial; C10 on C8 axial; C14 on C13 equatorial; C17 on C16 axial; C18 on C16 equatorial, 2.38
- 5: C1-S2-C3-C4 -44°; S2-C3-C4-C5 -158°; C12-C13-C14-O15 173°; C13-C14-O15-H50 61°; C13-C16-C18-O19 -48°; S2 on C3 axial; C4 on C3 equatorial; C9 on C8 equatorial; C10 on C8 axial; C14 on C13 equatorial; C17 on C16 axial; C18 on C16 equatorial, 3.81

CS[C@]1(C(C)(C)C)C(C)(C)CC[C@@H](CO)[C@@]1(C)C(=O)c1ncsn1:

- 1: C1-S2-C3-C4 176°; S2-C3-C4-C5 51°; C12-C13-C14-O15 -70°; C13-C14-O15-H50 168°; C13-C16-C18-O19 61°; S2 on C3 axial; C4 on C3 equatorial; C9 on C8 equatorial; C10 on C8 axial; C14 on C13 equatorial; C17 on C16 equatorial; C18 on C16 axial, 0.00
- 2: C1-S2-C3-C4 -41°; S2-C3-C4-C5 -180°; C12-C13-C14-O15 -63°; C13-C14-O15-H50 -66°; C13-C16-C18-O19 63°; S2 on C3 axial; C4 on C3 equatorial; C9 on C8 equatorial; C10 on C8 axial; C14 on C13 equatorial; C17 on C16 equatorial; C18 on C16 axial, 3.19
- 3: C1-S2-C3-C4 -37°; S2-C3-C4-C5 -164°; C12-C13-C14-O15 90°; C13-C14-O15-H50 -61°; C13-C16-C18-O19 -136°; S2 on C3 axial; C4 on C3 equatorial; C9 on C8 equatorial; C10 on C8 axial; C14 on C13 equatorial; C17 on C16 equatorial; C18 on C16 axial; hydrogen bond O15-H···N21 1.91 Å, 3.94
- 4: C1-S2-C3-C4 85°; S2-C3-C4-C5 -49°; C12-C13-C14-O15 -76°; C13-C14-O15-H50 74°; C13-C16-C18-O19 30°; S2 on C3 axial; C4 on C3 equatorial; C9 on C8 equatorial; C10 on C8 axial; C14 on C13 equatorial; C17 on C16 equatorial; C18 on C16 axial, 4.14
- 5: C1-S2-C3-C4 86°; S2-C3-C4-C5 -50°; C12-C13-C14-O15 -5°; C13-C14-O15-H50 75°; C13-C16-C18-O19 -138°; S2 on C3 axial; C4 on C3 equatorial; C9 on C8 equatorial; C10 on C8 axial; C14 on C13 equatorial; C17 on C16 equatorial; C18 on C16 axial; hydrogen bond O15-H···N24 2.15 Å, 4.75